Computed heats of reaction (gas phase, 298.15 K, ±1.7 to 4 kJ/mol)

| reaction | heat of reaction (kJ/mol) | ΔG (kJ/mol) | log10 K |
| --- | --- | --- | --- |
| [N-]=[N+]=Cc1ccc(F)cc1 + methane (C) ⇌ diazomethane (C=[N+]=[N-]) + Cc1ccc(F)cc1 | 28 | 19 | -3.4 |
| [N-]=[N+]=Cc1ccc(F)cc1 + nitric acid (O[N+](=O)[O-]) ⇌ [N-]=[N+]=Cc1ccc(F)cc1[N+](=O)[O-] + water (O) | -113 | -106 | 18.5 |
| [N-]=[N+]=Cc1ccc([N+](=O)[O-])cc1 + nitric acid (O[N+](=O)[O-]) ⇌ [N-]=[N+]=Cc1ccc([N+](=O)[O-])cc1[N+](=O)[O-] + water (O) | -107 | -100 | 17.5 |
| [N-]=[N+]=Cc1ccc([N+](=O)[O-])cc1 + water (O) ⇌ O=[N+]([O-])c1ccc(CO)cc1 + nitrogen (N#N) | -214 | -213 | 37.3 |
| [N-]=[N+]=Cc1ccncc1 + nitric acid (O[N+](=O)[O-]) ⇌ [N-]=[N+]=Cc1ccnc([N+](=O)[O-])c1 + water (O) | -121 | -115 | 20.2 |
| [N-]=[N+]=Cc1ccncc1 + water (O) ⇌ OCc1ccncc1 + nitrogen (N#N) | -214 | -212 | 37.2 |
| C#CC=[O+][O-] + hydrogen ([H][H]) ⇌ C=CC=[O+][O-] | -200 | -160 | 28.1 |
| C#CC=[O+][O-] + methane (C) ⇌ acetylene (C#C) + CC=[O+][O-] | 2 | 3 | -0.5 |
| CC(=O)OC=[O+][O-] + chlorine (ClCl) ⇌ O=C(CCl)OC=[O+][O-] + hydrogen chloride (Cl) | -76 | -75 | 13.1 |
| CN(C)C=[O+][O-] + chlorine (ClCl) ⇌ CN(C=[O+][O-])CCl + hydrogen chloride (Cl) | -120 | -118 | 20.7 |
| COC=[O+][O-] + chlorine (ClCl) ⇌ [O-][O+]=COCCl + hydrogen chloride (Cl) | -113 | -111 | 19.4 |
| COCC=[O+][O-] + methane (C) ⇌ C=[O+][O-] + CCOC | 44 | 36 | -6.3 |
| COCC=[O+][O-] + methane (C) ⇌ CC=[O+][O-] + dimethyl ether (COC) | 12 | 6 | -1.1 |
| CP(C)C=[O+][O-] + chlorine (ClCl) ⇌ CP(C=[O+][O-])CCl + hydrogen chloride (Cl) | -110 | -107 | 18.8 |
| CS(=O)(=O)C=[O+][O-] + chlorine (ClCl) ⇌ O=S(=O)(C=[O+][O-])CCl + hydrogen chloride (Cl) | -94 | -90 | 15.8 |
| Cc1ccc(C=[O+][O-])cc1 + chlorine (ClCl) ⇌ [O-][O+]=Cc1ccc(CCl)cc1 + hydrogen chloride (Cl) | -109 | -105 | 18.4 |
| Cc1ccc(C=[O+][O-])cc1 + chlorine (ClCl) ⇌ Cc1ccc(C=[O+][O-])cc1Cl + hydrogen chloride (Cl) | -122 | -117 | 20.6 |